## Bonds broken and formed (calculated, gas phase, 298.15 K, bond dissociation enthalpies in kJ/mol, ±2 kJ/mol)

COC(=O)CSC(=O)Cc1ccc(C)cc1 + hydrogen fluoride (F) → COC(=O)CSC(=O)CF + toluene (Cc1ccccc1)
Broken: C-C in COC(=O)CSC(=O)Cc1ccc(C)cc1 410.7, F-H in hydrogen fluoride (F) 570.3
Formed: C-F in COC(=O)CSC(=O)CF 433.2, C-H in toluene (Cc1ccccc1) 472.4
ΔH = 981.0 - 905.6 = 75.4 kJ/mol

COCCC(=O)SCCCO + water (O) → COCCC(=O)O + OCCCS
Broken: C-S in COCCC(=O)SCCCO 331.1, O-H in water (O) 496.4
Formed: C-O in COCCC(=O)O 459.0, S-H in OCCCS 361.5
ΔH = 827.5 - 820.5 = 7.0 kJ/mol

COCCSC(=O)CC=O + chloromethane (CCl) → acetaldehyde (CC=O) + COCCSC(=O)CCl
Broken: C-C in COCCSC(=O)CC=O 321.5, C-Cl in chloromethane (CCl) 349.7
Formed: C-C in acetaldehyde (CC=O) 353.0, C-Cl in COCCSC(=O)CCl 312.8
ΔH = 671.2 - 665.8 = 5.4 kJ/mol